Computed vibrations (isolated molecules, harmonic)

**C/C(=C\N)c1ccccc1, C9H11N**

Harmonic vibrations (cm^-1): 57, 95, 120, 152, 265, 292, 345, 375, 413, 416, 490, 541, 616, 627, 635, 708, 755, 771, 855, 898, 925, 966, 986, 1000, 1016, 1046, 1052, 1074, 1102, 1135, 1172, 1204, 1246, 1310, 1344, 1358, 1383, 1417, 1480, 1498, 1509, 1534, 1622, 1650, 1660, 1717, 3020, 3084, 3120, 3175, 3179, 3188, 3192, 3196, 3207, 3578, 3681
Zero-point energy: 469 kJ/mol
Entropy at 298.15 K (vibrations below 60 cm^-1 counted as 60): 401.0 J/(mol K)
Rotational constants (GHz): 3.194, 0.804, 0.664

**C/C(=C\O)C(F)(F)F, C4H5F3O**

Harmonic vibrations (cm^-1): 54, 108, 178, 214, 266, 297, 400, 404, 416, 477, 585, 607, 695, 797, 904, 987, 1075, 1108, 1162, 1168, 1229, 1283, 1388, 1406, 1437, 1499, 1505, 1770, 3051, 3114, 3159, 3209, 3878
Zero-point energy: 238 kJ/mol
Entropy at 298.15 K (vibrations below 60 cm^-1 counted as 60): 374.8 J/(mol K)
Rotational constants (GHz): 3.293, 1.460, 1.236

**C/C(=C/O)CF, C4H7FO**

Harmonic vibrations (cm^-1): 54, 187, 251, 283, 323, 403, 409, 584, 608, 877, 898, 992, 1016, 1056, 1094, 1183, 1209, 1270, 1348, 1422, 1440, 1442, 1488, 1509, 1514, 1749, 3021, 3039, 3075, 3082, 3127, 3197, 3805
Zero-point energy: 281 kJ/mol
Entropy at 298.15 K (vibrations below 60 cm^-1 counted as 60): 339.6 J/(mol K)
Rotational constants (GHz): 4.300, 3.339, 1.924

**C/C(=C\O)CF, C4H7FO**

Harmonic vibrations (cm^-1): 91, 112, 188, 256, 266, 355, 411, 494, 640, 833, 871, 985, 1016, 1047, 1071, 1191, 1227, 1270, 1332, 1396, 1412, 1437, 1494, 1502, 1515, 1762, 3038, 3049, 3100, 3107, 3149, 3171, 3884
Zero-point energy: 279 kJ/mol
Entropy at 298.15 K (vibrations below 60 cm^-1 counted as 60): 346.6 J/(mol K)
Rotational constants (GHz): 6.799, 2.094, 1.756

**C/C(=C/O)CO, C4H8O2**

Harmonic vibrations (cm^-1): 82, 198, 258, 277, 318, 332, 438, 479, 608, 730, 861, 905, 972, 1000, 1058, 1072, 1179, 1206, 1228, 1350, 1391, 1422, 1423, 1449, 1488, 1508, 1512, 1731, 3020, 3028, 3074, 3076, 3120, 3193, 3678, 3826
Zero-point energy: 314 kJ/mol
Entropy at 298.15 K (vibrations below 60 cm^-1 counted as 60): 339.4 J/(mol K)
Rotational constants (GHz): 4.326, 3.335, 1.988